Computed bond dissociation enthalpy by substituent (gas phase, 298.15 K, ±0.02 eV)

substituent: molecule; product; bond dissociation enthalpy (eV)
- methylthio: COc1ccc(SC)cn1; COc1[c]cc(SC)cn1 + [H]; 4.954
- methyl: COc1ccc(C)cn1; COc1[c]cc(C)cn1 + [H]; 4.957
- aminomethyl: COc1ccc(CN)cn1; COc1[c]cc(CN)cn1 + [H]; 4.957
- ethyl: CCc1ccc(OC)nc1; CCc1c[c]c(OC)nc1 + [H]; 4.957
- benzyl: COc1ccc(Cc2ccccc2)cn1; COc1[c]cc(Cc2ccccc2)cn1 + [H]; 4.957
- hydroxy: COc1ccc(O)cn1; COc1[c]cc(O)cn1 + [H]; 4.961
- vinyl: C=Cc1ccc(OC)nc1; C=Cc1c[c]c(OC)nc1 + [H]; 4.964
- fluoro: COc1ccc(F)cn1; COc1[c]cc(F)cn1 + [H]; 4.969